Computed positions (Å) and forces (eV/Å, ±0.009), a distorted molecule. Atoms in the order of the SMILES, hydrogens last

C=C[C@@H](NC(C)=O)c1ccccc1

Energy above the relaxed shape: 2.81 eV

26
positions, forces
C 1.37 -0.66 -2.93 1.66 -5.66 5.61
C 1.42 -1.02 -1.51 -0.26 0.76 -4.12
C 0.94 0.00 -0.44 2.27 -4.83 0.30
N 0.30 1.07 -1.05 3.00 1.95 2.16
C 0.54 2.26 -0.47 1.17 3.57 5.33
C -0.39 3.43 -0.84 3.69 -1.88 -4.11
O 1.34 2.50 0.59 -2.95 -1.79 -5.14
C 0.10 -0.78 0.59 -0.32 0.22 -0.04
C 0.18 -0.42 1.98 0.20 0.92 -2.60
C -0.77 -0.96 2.82 3.92 2.24 3.39
C -1.58 -1.96 2.51 -3.70 -2.70 1.84
C -1.69 -2.37 1.25 1.54 0.13 -5.67
C -0.81 -1.77 0.19 -1.12 -0.52 2.58
H 1.70 -1.51 -3.59 -0.39 1.36 0.24
H 0.97 0.21 -3.24 -0.86 2.32 -1.04
H 1.79 -2.07 -1.17 -0.61 2.13 -0.63
H 1.90 0.28 0.06 -0.99 0.55 -0.24
H -0.50 0.95 -1.53 -2.60 -0.40 -1.69
H -0.98 3.15 -1.71 -0.29 0.09 -0.23
H -0.99 3.62 -0.08 -2.61 0.93 3.64
H 0.22 4.29 -1.11 -0.09 -0.02 0.19
H 0.96 0.36 2.22 -1.21 -1.03 0.16
H -0.54 -0.71 3.87 -0.87 -0.10 -0.32
H -2.26 -2.50 3.26 1.12 1.14 -0.79
H -2.38 -3.10 0.81 0.20 0.11 0.90
H -0.89 -2.19 -0.82 0.10 0.51 0.29

Bond to hydrogen, length, relaxed length, force on H away from its neighbour:
C1–H14 1.13 1.09 -1.28
C1–H15 1.01 1.08 2.67
C2–H16 1.16 1.09 -2.30
C3–H17 1.12 1.09 -0.82
N4–H18 0.94 1.01 3.12
C6–H19 1.09 1.08 0.32
C6–H20 0.99 1.09 4.57
C6–H21 1.09 1.09 -0.11
C9–H22 1.13 1.09 -1.51
C10–H23 1.10 1.08 -0.51
C11–H24 1.15 1.08 -1.72
C12–H25 1.10 1.08 -0.56
C13–H26 1.10 1.08 -0.47